Conformers, computed (isolated molecules, atoms numbered as in the SMILES, hydrogens last, ±0.1 kcal/mol):

CC(C)CCCCC#N

| conformer | shape | ΔE (kcal/mol) |
| --- | --- | --- |
| 1 | C1-C2-C4-C5 175°; C2-C4-C5-C6 -177°; C4-C5-C6-C7 -180°; C5-C6-C7-C8 -63° | 0.00 |
| 2 | C1-C2-C4-C5 175°; C2-C4-C5-C6 -170°; C4-C5-C6-C7 -61°; C5-C6-C7-C8 -57° | 0.17 |
| 3 | C1-C2-C4-C5 175°; C2-C4-C5-C6 -175°; C4-C5-C6-C7 -180°; C5-C6-C7-C8 180° | 0.24 |
| 4 | C1-C2-C4-C5 -180°; C2-C4-C5-C6 -58°; C4-C5-C6-C7 -175°; C5-C6-C7-C8 63° | 0.35 |
| 5 | C1-C2-C4-C5 -58°; C2-C4-C5-C6 -56°; C4-C5-C6-C7 -57°; C5-C6-C7-C8 -57° | 0.36 |

CC(C)CCCCC(C)(C)C

| conformer | shape | ΔE (kcal/mol) |
| --- | --- | --- |
| 1 | C1-C2-C4-C5 -174°; C2-C4-C5-C6 175°; C4-C5-C6-C7 180°; C5-C6-C7-C8 -180°; C6-C7-C8-C9 61° | 0.00 |
| 2 | C1-C2-C4-C5 -57°; C2-C4-C5-C6 -59°; C4-C5-C6-C7 -175°; C5-C6-C7-C8 180°; C6-C7-C8-C9 -61° | 0.22 |
| 3 | C1-C2-C4-C5 -179°; C2-C4-C5-C6 56°; C4-C5-C6-C7 59°; C5-C6-C7-C8 175°; C6-C7-C8-C9 61° | 0.46 |
| 4 | C1-C2-C4-C5 -63°; C2-C4-C5-C6 -170°; C4-C5-C6-C7 -65°; C5-C6-C7-C8 -175°; C6-C7-C8-C9 62° | 0.55 |
| 5 | C1-C2-C4-C5 -59°; C2-C4-C5-C6 -171°; C4-C5-C6-C7 77°; C5-C6-C7-C8 -172°; C6-C7-C8-C9 67° | 0.93 |

CC(C)CCCCC1CC1

| conformer | shape | ΔE (kcal/mol) |
| --- | --- | --- |
| 1 | C1-C2-C4-C5 -63°; C2-C4-C5-C6 -175°; C4-C5-C6-C7 180°; C5-C6-C7-C8 -178°; C6-C7-C8-C9 -155° | 0.00 |
| 2 | C1-C2-C4-C5 180°; C2-C4-C5-C6 -59°; C4-C5-C6-C7 -175°; C5-C6-C7-C8 -180°; C6-C7-C8-C9 -154° | 0.26 |
| 3 | C1-C2-C4-C5 -58°; C2-C4-C5-C6 -60°; C4-C5-C6-C7 -173°; C5-C6-C7-C8 -65°; C6-C7-C8-C9 -149° | 0.47 |
| 4 | C1-C2-C4-C5 62°; C2-C4-C5-C6 170°; C4-C5-C6-C7 60°; C5-C6-C7-C8 59°; C6-C7-C8-C9 149° | 0.57 |
| 5 | C1-C2-C4-C5 173°; C2-C4-C5-C6 -179°; C4-C5-C6-C7 65°; C5-C6-C7-C8 176°; C6-C7-C8-C9 -84° | 0.71 |

CC(C)CCCCCO

| conformer | shape | ΔE (kcal/mol) |
| --- | --- | --- |
| 1 | C1-C2-C4-C5 -175°; C2-C4-C5-C6 175°; C4-C5-C6-C7 180°; C5-C6-C7-C8 -179°; C6-C7-C8-O9 61° | 0.00 |
| 2 | C1-C2-C4-C5 -180°; C2-C4-C5-C6 60°; C4-C5-C6-C7 176°; C5-C6-C7-C8 180°; C6-C7-C8-O9 -62° | 0.24 |
| 3 | C1-C2-C4-C5 -179°; C2-C4-C5-C6 60°; C4-C5-C6-C7 175°; C5-C6-C7-C8 180°; C6-C7-C8-O9 180° | 0.30 |
| 4 | C1-C2-C4-C5 -64°; C2-C4-C5-C6 -173°; C4-C5-C6-C7 -65°; C5-C6-C7-C8 -175°; C6-C7-C8-O9 64° | 0.33 |
| 5 | C1-C2-C4-C5 -62°; C2-C4-C5-C6 -172°; C4-C5-C6-C7 -64°; C5-C6-C7-C8 -174°; C6-C7-C8-O9 -65° | 0.45 |